**Proton affinities (computed, isolated molecules, 298.15 K, from a machine-learned potential, ±2 kJ/mol)**

CSC=CCOC(C)=O

| ion formed | atom | proton affinity (kJ/mol) |
| --- | --- | --- |
| CSC=CCOC(C)=[OH+] | O | 877 |
| C[SH+]C=CCOC(C)=O | S | 833 |

CC(C)CNCO

| ion formed | atom | proton affinity (kJ/mol) |
| --- | --- | --- |
| CC(C)C[NH2+]CO | N | 932 |

COc1cnc(N)nc1

| ion formed | atom | proton affinity (kJ/mol) |
| --- | --- | --- |
| COc1cnc(N)[nH+]c1 | N | 930 |
| COc1cnc([NH3+])nc1 | N | 876 |
| C[OH+]c1cnc(N)nc1 | O | 770 |

COC(C)CBr

| ion formed | atom | proton affinity (kJ/mol) |
| --- | --- | --- |
| C[OH+]C(C)CBr | O | 821 |

C=CC(C(C)C)S(C)=O

| ion formed | atom | proton affinity (kJ/mol) |
| --- | --- | --- |
| C=CC(C(C)C)S(C)=[OH+] | O | 909 |

COOC=CCF

| ion formed | atom | proton affinity (kJ/mol) |
| --- | --- | --- |
| CO[OH+]C=CCF | O | 768 |

O=C1CCC(B(O)O)N1

| ion formed | atom | proton affinity (kJ/mol) |
| --- | --- | --- |
| OB(O)C1CCC(=[OH+])N1 | O | 908 |
| O=C1CCC(B(O)[OH2+])N1 | O | 725 |

C=CC(=O)CC(F)(F)F

| ion formed | atom | proton affinity (kJ/mol) |
| --- | --- | --- |
| C=CC(=[OH+])CC(F)(F)F | O | 802 |